# Calculated enthalpies of homolysis (gas phase, 298.15 K, some bonds left out, ±2 kJ/mol)

## CC(=O)NCC(=O)C(=O)CCC(=O)O

bond,radicals formed,enthalpy of homolysis (kJ/mol)
C-C,[CH3] (methyl radical) + O=[C]NCC(=O)C(=O)CCC(=O)O,374
C-N,C[C]=O (acetyl radical) + [NH]CC(=O)C(=O)CCC(=O)O,407
C-N,CC([NH])=O + [CH2]C(=O)C(=O)CCC(=O)O,372
C-C,[CH2]NC(C)=O + O=[C]C(=O)CCC(=O)O,336
C-C,CC(=O)NC[C]=O + O=[C]CCC(=O)O,321
C-C,CC(=O)NCC(=O)[C]=O + [CH2]CC(=O)O,363
C-C,[CH2]C(=O)C(=O)CNC(C)=O + [CH2]C(=O)O,338
C-C,[CH2]CC(=O)C(=O)CNC(C)=O + O=[C]O,395
C-O,CC(=O)NCC(=O)C(=O)CC[C]=O + [OH] (hydroxyl radical),466
C-H,[CH2]C(=O)NCC(=O)C(=O)CCC(=O)O + [H] (hydrogen atom),413
N-H,CC(=O)[N]CC(=O)C(=O)CCC(=O)O + [H] (hydrogen atom),455
C-H,CC(=O)N[CH]C(=O)C(=O)CCC(=O)O + [H] (hydrogen atom),327
C-H,CC(=O)NCC(=O)C(=O)[CH]CC(=O)O + [H] (hydrogen atom),387
C-H,CC(=O)NCC(=O)C(=O)C[CH]C(=O)O + [H] (hydrogen atom),398
O-H,CC(=O)NCC(=O)C(=O)CCC([O])=O + [H] (hydrogen atom),466

## C=Cc1cocc1Cl

bond,radicals formed,enthalpy of homolysis (kJ/mol)
C-C,[CH]=C (vinyl radical) + Clc1[c]coc1,520
C-Cl,C=Cc1[c]coc1 + [Cl] (chlorine atom),418
C-H,[CH]=Cc1cocc1Cl + [H] (hydrogen atom),466
C-H,C=[C]c1cocc1Cl + [H] (hydrogen atom),439
C-H,C=Cc1[c]occ1Cl + [H] (hydrogen atom),502
C-H,C=Cc1co[c]c1Cl + [H] (hydrogen atom),508

## CON=Cc1nc(C(C=CN)OC)ns1

bond,radicals formed,enthalpy of homolysis (kJ/mol)
C-O,[CH3] (methyl radical) + COC(C=CN)c1nsc(C=N[O])n1,273
N-O,C[O] (methoxy radical) + COC(C=CN)c1nsc(C=[N])n1,247
C-C,[CH]=NOC + COC(C=CN)c1n[c]sn1,480
C-C,CON=Cc1n[c]ns1 + CO[CH]C=CN,362
C-C,CO[CH]c1nsc(C=NOC)n1 + [CH]=CN,395
C-N,[CH]=CC(OC)c1nsc(C=NOC)n1 + [NH2] (amino radical),442
C-O,CON=Cc1nc([CH]C=CN)ns1 + C[O] (methoxy radical),256
C-O,CON=Cc1nc(C([O])C=CN)ns1 + [CH3] (methyl radical),352
C-H,[CH2]ON=Cc1nc(C(C=CN)OC)ns1 + [H] (hydrogen atom),419
C-H,CON=[C]c1nc(C(C=CN)OC)ns1 + [H] (hydrogen atom),455
C-H,CON=Cc1nc([C](C=CN)OC)ns1 + [H] (hydrogen atom),324
C-H,CON=Cc1nc(C([C]=CN)OC)ns1 + [H] (hydrogen atom),476
C-H,CON=Cc1nc(C(C=[C]N)OC)ns1 + [H] (hydrogen atom),449
N-H,CON=Cc1nc(C(C=C[NH])OC)ns1 + [H] (hydrogen atom),383
C-H,[CH2]OC(C=CN)c1nsc(C=NOC)n1 + [H] (hydrogen atom),413

## COOCC(=O)OCC=O

bond,radicals formed,enthalpy of homolysis (kJ/mol)
C-O,[CH3] (methyl radical) + [O]OCC(=O)OCC=O,294
O-O,C[O] (methoxy radical) + [O]CC(=O)OCC=O,170
C-O,CO[O] + [CH2]C(=O)OCC=O,264
C-O,COOC[C]=O + [O]CC=O,417
C-C,[CH2]OC(=O)COOC + [CH]=O (formyl radical),340
C-H,COO[CH]C(=O)OCC=O + [H] (hydrogen atom),380
C-H,COOCC(=O)O[CH]C=O + [H] (hydrogen atom),372
C-H,COOCC(=O)OC[C]=O + [H] (hydrogen atom),376